Interaction energies, computed (isolated molecules, molecules kept rigid in the shapes that they have in contact, zero with the same shapes far apart, machine-learned potential, ±0.4 kJ/mol)

O=C(O)NCO and thiophene, c1ccsc1, N···S

| distance (Å) | interaction energy (kJ/mol) |
| --- | --- |
| 3.21 | -12.4 |
| 3.41 | -20.8 |
| 3.61 | -22.7 |
| 3.81 | -21.6 |
| 4.01 | -19.2 |
| 4.31 | -15.2 |
| 4.61 | -11.6 |
| 5.11 | -7.3 |
| 5.61 | -4.6 |
| 6.61 | -1.9 |
| 7.61 | -0.9 |
| 9.61 | -0.3 |

N/N=C/[C@@H]1CO1 and 2-pyridone, O=c1cccc[nH]1, N···H

| distance (Å) | interaction energy (kJ/mol) |
| --- | --- |
| 1.58 | -17.0 |
| 1.78 | -37.3 |
| 1.98 | -41.8 |
| 2.18 | -39.3 |
| 2.38 | -34.3 |
| 2.68 | -26.2 |
| 2.98 | -19.4 |
| 3.48 | -11.7 |
| 3.98 | -7.3 |
| 4.98 | -3.3 |
| 5.98 | -1.7 |
| 7.98 | -0.6 |